Calculated bonds broken and formed (gas phase, 298.15 K, bond dissociation enthalpies in kcal/mol, from a machine-learned potential, ±0.5 kcal/mol):

C#CC1CCCC(F)N1 + chlorine, ClCl → hydrogen chloride, Cl + C#CC1CCC(Cl)C(F)N1
Broken: H-C in C#CC1CCCC(F)N1 100.8, Cl-Cl in chlorine, ClCl 57.8
Formed: H-Cl in hydrogen chloride, Cl 103.0, C-Cl in C#CC1CCC(Cl)C(F)N1 84.6
ΔH = 158.6 - 187.6 = -29.0 kcal/mol

C#CC1CCCCN1 + hydrogen chloride, Cl → C#CC1CCCC(Cl)N1 + hydrogen, [H][H]
Broken: C-H in C#CC1CCCCN1 92.7, Cl-H in hydrogen chloride, Cl 103.0
Formed: C-Cl in C#CC1CCCC(Cl)N1 83.5, H-H in hydrogen, [H][H] 104.1
ΔH = 195.7 - 187.6 = 8.1 kcal/mol